Isomers of C17H30FN3O3 (calculated, gas phase, 298.15 K, machine-learned potential, ±4 kJ/mol):

isomer	relative enthalpy (kJ/mol)
CN[C@]1(F)N[C@H](C)C[C@H]2[C@@H](O)C[C@]21CC(=O)[C@@H]1[C@@H](C)[C@H](C)O[C@H]1N	0.0
COC[C@H]1[C@@H](/C=C\N2CO[C@H](O[C@@]3(N)CCCNCC3)C2)C[C@H]1F	242.9